Calculated reaction thermochemistry (gas phase, 298.15 K, ±0.8 kcal/mol)

reaction	type	ΔH (kcal/mol)	ΔG (kcal/mol)
FC(F)(F)c1ccc(-c2ccccc2)[nH]1 + methane, C ⇌ Cc1ccc(-c2ccccc2)[nH]1 + fluoroform, FC(F)F	exchange of groups with methane	4.0	1.7
FC(F)(F)c1ccc(-c2ccccc2)[nH]1 + chlorine, ClCl ⇌ FC(F)(F)c1ccc(-c2ccccc2Cl)[nH]1 + hydrogen chloride, Cl	chlorination of the aromatic ring	-28.7	-27.9
FC(F)(F)c1ccc(-c2ccccc2)[nH]1 + nitric acid, O[N+](=O)[O-] ⇌ O=[N+]([O-])c1cc(-c2ccccc2)[nH]c1C(F)(F)F + water, O	nitration of the aromatic ring with nitric acid	-26.2	-24.5
FC(F)(F)c1ccc(-c2ccccc2)[nH]1 + chlorine, ClCl ⇌ FC(F)(F)c1[nH]c(-c2ccccc2)cc1Cl + hydrogen chloride, Cl	chlorination of the aromatic ring	-25.9	-25.4
FC(F)(F)c1ccc(-c2ccccc2)[nH]1 + nitric acid, O[N+](=O)[O-] ⇌ O=[N+]([O-])c1ccccc1-c1ccc(C(F)(F)F)[nH]1 + water, O	nitration of the aromatic ring with nitric acid	-26.6	-24.7
Fc1ccc(C(F)(F)F)[nH]1 + nitric acid, O[N+](=O)[O-] ⇌ O=[N+]([O-])c1cc(C(F)(F)F)[nH]c1F + water, O	nitration of the aromatic ring with nitric acid	-25.2	-23.9
Fc1ccc(C(F)(F)F)[nH]1 + methane, C ⇌ Cc1ccc(F)[nH]1 + fluoroform, FC(F)F	exchange of groups with methane	3.6	1.6
Fc1ccc(C(F)(F)F)[nH]1 + nitric acid, O[N+](=O)[O-] ⇌ O=[N+]([O-])c1cc(F)[nH]c1C(F)(F)F + water, O	nitration of the aromatic ring with nitric acid	-24.9	-23.1
Fc1ccc(C(F)(F)F)[nH]1 + chlorine, ClCl ⇌ Fc1cc(Cl)c(C(F)(F)F)[nH]1 + hydrogen chloride, Cl	chlorination of the aromatic ring	-25.3	-24.8
Fc1ccc(C(F)(F)F)[nH]1 + chlorine, ClCl ⇌ Fc1[nH]c(C(F)(F)F)cc1Cl + hydrogen chloride, Cl	chlorination of the aromatic ring	-24.7	-24.4